Computed tautomers (isolated molecules, 298.15 K, ±0.03 eV):

tautomer A: tautomer B; ΔH (A to B) (eV); ΔG (A to B) (eV); B at equilibrium (%)
CC(O)=c1ccc2c(c1)N=CC=2N(C)C: CC(=O)c1ccc2c(N(C)C)c[nH]c2c1; -1.242; -1.218; >99
CC(=O)C1C=CC2=C(N(C)C)C=NC2=C1: CC(=O)c1ccc2c(N(C)C)c[nH]c2c1; -1.383; -1.362; >99
C=C(O)c1ccc2c(N(C)C)c[nH]c2c1: CC(=O)c1ccc2c(N(C)C)c[nH]c2c1; -0.572; -0.587; >99
C=C(O)C1C=CC2=C(N(C)C)C=NC2=C1: CC(=O)c1ccc2c(N(C)C)c[nH]c2c1; -1.902; -1.888; >99
CC(=O)C1C=CC2C(=N)C=NC2=C1: CC(=O)c1ccc2c(N)c[nH]c2c1; -1.852; -1.861; >99
CC(=O)c1ccc2c(c1)=NCC=2N: CC(=O)c1ccc2c(N)c[nH]c2c1; -0.879; -0.886; >99
C=C(O)c1ccc2c(c1)NCC2=N: CC(=O)c1ccc2c(N)c[nH]c2c1; -0.899; -0.936; >99
CC(O)=c1ccc2c(c1)N=CC=2N: CC(=O)c1ccc2c(N)c[nH]c2c1; -1.187; -1.186; >99
CC(O)=c1ccc2c(c1)N=CC=2S(C)(=O)=O: CC(=O)c1ccc2c(S(C)(=O)=O)c[nH]c2c1; -1.330; -1.312; >99
CC(=O)C1C=CC2=C(S(C)(=O)=O)C=NC2=C1: CC(=O)c1ccc2c(S(C)(=O)=O)c[nH]c2c1; -1.593; -1.574; >99
C=C(O)c1ccc2c(S(C)(=O)=O)c[nH]c2c1: CC(=O)c1ccc2c(S(C)(=O)=O)c[nH]c2c1; -0.544; -0.558; >99
C=C(O)C1C=CC2=C(S(C)(=O)=O)C=NC2=C1: CC(=O)c1ccc2c(S(C)(=O)=O)c[nH]c2c1; -2.093; -2.096; >99
CC(=O)C1=CCC2C(=S)C=NC2=C1: CC(=O)c1ccc2c(S)c[nH]c2c1; -1.670; -1.677; >99
CC(=O)c1ccc2c(c1)NCC2=S: CC(=O)c1ccc2c(S)c[nH]c2c1; -0.453; -0.468; >99
C=C(O)C1C=CC2C(=S)C=NC2=C1: CC(=O)c1ccc2c(S)c[nH]c2c1; -2.498; -2.524; >99
CC(O)=c1ccc2c(c1)N=CC=2[N+](=O)[O-]: CC(=O)c1ccc2c([N+](=O)[O-])c[nH]c2c1; -1.290; -1.267; >99
C=C(O)c1ccc2c(c1)N=CC2[N+](=O)[O-]: CC(=O)c1ccc2c([N+](=O)[O-])c[nH]c2c1; -1.227; -1.228; >99
CC(=O)c1ccc2c(c1)N=CC2[N+](=O)[O-]: CC(=O)c1ccc2c([N+](=O)[O-])c[nH]c2c1; -0.721; -0.707; >99
C=C(O)c1ccc2c(c1)N=CC2=[N+]([O-])O: CC(=O)c1ccc2c([N+](=O)[O-])c[nH]c2c1; -1.265; -1.271; >99
C=C(O)c1ccc2c(c1)N=CC2: CC(=O)c1ccc2cc[nH]c2c1; -0.985; -0.998; >99
CC(O)=c1ccc2c(c1)N=CC=2: CC(=O)c1ccc2cc[nH]c2c1; -1.356; -1.339; >99
CC(=O)c1ccc2c(c1)N=CC2: CC(=O)c1ccc2cc[nH]c2c1; -0.438; -0.436; >99
C=C(O)C1C=CC2=CC=NC2=C1: CC(=O)c1ccc2cc[nH]c2c1; -2.037; -2.037; >99
CC(C)(C)c1c[nH]c2cc(C(=N)O)ccc12: CC(C)(C)c1c[nH]c2cc(C(N)=O)ccc12; -0.494; -0.506; >99
CC(C)(C)C1=c2ccc(=C(N)O)cc2N=C1: CC(C)(C)c1c[nH]c2cc(C(N)=O)ccc12; -1.621; -1.610; >99
CC(C)(C)C1=C2C=CC(C(N)=O)C=C2N=C1: CC(C)(C)c1c[nH]c2cc(C(N)=O)ccc12; -1.458; -1.443; >99
CC(C)(C)C1C=Nc2cc(C(N)=O)ccc21: CC(C)(C)c1c[nH]c2cc(C(N)=O)ccc12; -0.479; -0.481; >99
CC(C)(C)C1=c2ccc(=CO)cc2N=C1: CC(C)(C)c1c[nH]c2cc(C=O)ccc12; -1.339; -1.343; >99
CC(C)(C)C1=C2C=CC(C=O)C=C2N=C1: CC(C)(C)c1c[nH]c2cc(C=O)ccc12; -1.612; -1.589; >99
CC(C)(C)C1C=Nc2cc(C=O)ccc21: CC(C)(C)c1c[nH]c2cc(C=O)ccc12; -0.501; -0.502; >99